Deprotonation enthalpies of O=CCC=NCCl, calculated (isolated molecules, 298.15 K, ±0.4 kcal/mol):

| ion formed | atom | deprotonation enthalpy (kcal/mol) |
| --- | --- | --- |
| O=C[CH-]C=NCCl | C | 332.5 |